# Geometry (calculated, isolated molecules, Å, at the energy minimum)

## COc1nnccc1C(=O)O[C@@H](/C=N\O)/N=C\c1ccns1, C12H11N5O4S

33
COc1nnccc1C(=O)O[C@@H](/C=N\O)/N=C\c1ccns1 C12H11N5O4S
H 2.3790 5.0723 0.4730
N 0.8585 -1.9765 0.4332
H -1.0383 -0.5292 2.7564
H 1.4232 2.9471 1.4600
C 0.7539 -2.5448 1.5699
H 0.0433 1.2276 -4.6363
H 1.5226 2.2067 -4.4115
C -2.1017 -2.0872 3.9334
C 0.9219 2.1739 -0.4568
H -2.5346 -4.0855 -0.1261
N -1.5326 -3.0707 -1.3244
C -0.2733 -1.2973 -0.1585
C 0.9596 2.4998 -1.8329
C -0.7339 -2.0803 -1.3561
O 0.1488 0.8443 1.3423
O -1.9228 -3.3543 -0.0117
H 1.6371 -3.0878 1.8982
C -1.1623 -1.5696 3.0103
O 0.4491 1.6462 -2.7195
C -0.3862 -2.5839 2.5037
H -0.0653 2.9680 -4.2419
C 0.3787 0.9293 0.1602
N 1.9749 4.5402 -1.4507
O 0.1940 -0.0604 -0.7131
H -0.3604 -1.7975 -2.3299
S -0.8844 -4.0520 3.2268
C 1.9567 4.2976 -0.1497
N -2.0757 -3.3905 4.1410
C 1.4327 3.1249 0.3949
C 0.4958 2.0494 -4.0931
H -1.0969 -1.1016 0.5254
N 1.4654 3.6369 -2.2891
H -2.8270 -1.4952 4.4727

Rotational constants (GHz): 0.569, 0.133, 0.114

## C[S@@](=O)[C@H]1CN1c1ccc([N+](=O)[O-])cc1, C9H10N2O3S

25
C[S@@](=O)[C@H]1CN1c1ccc([N+](=O)[O-])cc1 C9H10N2O3S
C -0.3479 -1.5500 1.7110
H 2.8357 0.9382 -0.6644
C -1.3659 -2.3131 1.1591
C 0.3534 2.1173 -0.5566
C -1.3309 -1.0178 -0.8459
C -1.8651 -2.0637 -0.1106
H -2.6558 -2.6831 -0.5035
S 1.8415 3.0697 -0.9351
H -0.2592 2.1177 -2.6746
C -0.5618 1.8102 -1.6839
H -1.6213 1.7774 -1.4640
O 2.0368 2.9856 -2.3988
C -0.3070 -0.2336 -0.3105
O -2.8197 -4.0769 1.4288
O -1.4764 -3.6037 3.0613
H 0.9817 0.0956 1.3761
C 2.9864 1.9063 -0.1911
N 0.2800 0.7761 -1.0916
H 3.9870 2.2828 -0.3849
C 0.1817 -0.5067 0.9689
H 2.8058 1.8619 0.8828
H -0.0657 2.3109 0.4256
H -1.6959 -0.8086 -1.8413
H 0.0121 -1.7785 2.7015
N -1.9295 -3.4140 1.9415

Rotational constants (GHz): 1.799, 0.218, 0.201